Bonds broken and formed, computed (gas phase, 298.15 K, bond dissociation enthalpies in kcal/mol, from a machine-learned potential, ±0.6 kcal/mol)

CSCN(C=O)CC1CO1 + hydrogen ([H][H]) → CSCNC=O + methyloxirane (CC1CO1): ΔH -12.8 kcal/mol
  broken: N-C in CSCN(C=O)CC1CO1 91.0, H-H in hydrogen ([H][H]) 104.1
  formed: N-H in CSCNC=O 108.2, C-H in methyloxirane (CC1CO1) 99.7

C[Si](C)(C)CN(C=O)COc1ccccc1 + hydrogen sulfide (S) → C[Si](C)(C)CN(C=O)CS + phenol (Oc1ccccc1): ΔH -1.7 kcal/mol
  broken: C-O in C[Si](C)(C)CN(C=O)COc1ccccc1 62.2, S-H in hydrogen sulfide (S) 90.9
  formed: C-S in C[Si](C)(C)CN(C=O)CS 67.2, O-H in phenol (Oc1ccccc1) 87.6